Enthalpies of isomers of C12H12O2 (calculated, isolated molecules, 298.15 K, ±0.03 eV)

isomer: ΔH relative to the lowest isomer listed (eV)
- COC(=O)C1=C[C@@H]1c1ccc(C)cc1: 0.576
- CC(=O)O[C@@H]1C=C1c1ccc(C)cc1: 0.000
- O=C(O)CC1=C[C@@H]1Cc1ccccc1: 0.166